# Tautomeric equilibria, calculated (gas phase, 298.15 K, ±1.4 to 4 kJ/mol)

| tautomer A | tautomer B | ΔH (A to B) (kJ/mol) | ΔG (A to B) (kJ/mol) |
| --- | --- | --- | --- |
| CCC(N)C=CO | CCC(N)CC=O | -23 | -25 |
| CC(C)(C)COC(O)C(=N)S(C)(=O)=O | CC(C)(C)COC(=O)C(N)S(C)(=O)=O | -97 | -97 |
| CC(C)(C)COC(O)=C(N)S(C)(=O)=O | CC(C)(C)COC(=O)C(N)S(C)(=O)=O | -74 | -72 |
| CN(C)CNC(O)=C(N)C(F)(F)F | CN(C)CNC(=O)C(N)C(F)(F)F | -85 | -85 |
| CN(C)CNC(O)C(=N)C(F)(F)F | CN(C)CNC(=O)C(N)C(F)(F)F | -109 | -109 |
| CN(C)CN=C(O)C(N)C(F)(F)F | CN(C)CNC(=O)C(N)C(F)(F)F | -40 | -42 |
| C=C(O)Oc1ccc(Br)[nH]1 | CC(=O)Oc1ccc(Br)[nH]1 | -114 | -116 |
| C=C(O)Oc1nccc(Cl)n1 | CC(=O)Oc1nccc(Cl)n1 | -93 | -97 |
| CC(O)=Nc1cccc(CCS(C)(=O)=O)c1 | CC(=O)Nc1cccc(CCS(C)(=O)=O)c1 | -43 | -45 |
| C=C(O)Nc1cccc(CCS(C)(=O)=O)c1 | CC(=O)Nc1cccc(CCS(C)(=O)=O)c1 | -103 | -105 |
| CC(C)CN=C(O)c1cccc(N)c1 | CC(C)CNC(=O)c1cccc(N)c1 | -59 | -59 |
| COCN=C(O)NCS(C)(=O)=O | COCNC(=O)NCS(C)(=O)=O | -63 | -63 |
| COCNC(O)=NCS(C)(=O)=O | COCNC(=O)NCS(C)(=O)=O | -58 | -60 |
| CSC(Br)C=CO | CSC(Br)CC=O | -27 | -30 |
| CC(O)=NCOC(=O)NCC(C)(C)C | CC(=O)NCOC(=O)NCC(C)(C)C | -70 | -70 |
| C=C(O)NCOC(=O)NCC(C)(C)C | CC(=O)NCOC(=O)NCC(C)(C)C | -108 | -111 |
| CC(O)=NCOC(O)=NCC(C)(C)C | CC(=O)NCOC(=O)NCC(C)(C)C | -140 | -146 |
| CC(=O)NCOC(O)=NCC(C)(C)C | CC(=O)NCOC(=O)NCC(C)(C)C | -80 | -79 |
| C#CC=C(O)C=CC(O)CC#N | C#CCC(=O)C=CC(O)CC#N | 0 | 1 |
| CC(O)=CP(C)c1cc(O)nc(NC(=O)NC2CCCCCC2)n1 | CC(=O)CP(C)c1cc(O)nc(NC(=O)NC2CCCCCC2)n1 | -54 | -54 |
| CC(=O)CP(C)c1cc(=O)nc(NC(O)=NC2CCCCCC2)[nH]1 | CC(=O)CP(C)c1cc(O)nc(NC(=O)NC2CCCCCC2)n1 | -111 | -111 |
| CC(O)=CP(C)c1cc(O)nc(=NC(O)=NC2CCCCCC2)[nH]1 | CC(=O)CP(C)c1cc(O)nc(NC(=O)NC2CCCCCC2)n1 | -182 | -184 |
| C=C(O)CP(C)c1cc(O)nc(N=C(O)NC2CCCCCC2)n1 | CC(=O)CP(C)c1cc(O)nc(NC(=O)NC2CCCCCC2)n1 | -109 | -113 |